Computed geometry and vibrations (isolated molecules, Å, at the energy minimum)

**NC(=O)c1scc2c1SCC2, C7H7NOS2**

18
NC(=O)c1scc2c1SCC2
H -0.7143 1.7773 -2.7781
H 2.6536 -3.1570 -0.1053
O 1.8948 -2.4928 2.1471
H -2.2749 2.1100 -0.5929
C 0.2054 -0.0073 0.0613
S -0.2123 -0.4578 2.5351
C -0.7924 0.9237 0.4605
C -1.2175 1.8545 -0.6359
N 2.1060 -2.3148 -0.1045
C 1.5821 -1.9520 1.1013
H -1.8326 1.3520 2.3499
H -1.6726 0.4034 -2.1893
C -1.1161 0.7850 1.7782
C 0.6203 -0.8344 1.0728
H 1.6457 -2.0528 -0.9591
S 0.6510 0.1708 -1.6238
H -0.6394 2.7792 -0.5812
C -0.8868 1.1128 -1.9361

Vibrational wavenumbers, cm⁻¹: 71, 102, 146, 157, 228, 272, 312, 352, 395, 436, 460, 472, 532, 547, 605, 648, 661, 696, 762, 789, 846, 867, 894, 973, 1002, 1011, 1088, 1136, 1152, 1174, 1205, 1295, 1324, 1377, 1395, 1480, 1489, 1514, 1594, 1633, 1742, 3044, 3072, 3107, 3143, 3239, 3568, 3705
Zero-point energy: 345 kJ/mol
Entropy at 298.15 K (vibrations below 60 cm^-1 counted as 60): 413.2 J/(mol K)
Rotational constants (GHz): 1.344, 0.776, 0.499

**CC(=O)OCCOS(C)(=O)=O, C5H10O5S**

21
CC(=O)OCCOS(C)(=O)=O
H 0.2464 3.5352 0.4308
H 1.8980 -2.0804 1.8992
H 1.9856 -1.1206 0.3817
O -0.5170 -1.5407 -0.5154
C 0.5457 1.5770 -0.3662
O -0.3976 -0.3569 1.6297
H -2.2407 -0.4451 -0.0825
C -1.1331 0.5138 -1.6545
H -1.9534 0.9340 -2.2327
O -0.7507 1.5406 -0.7384
H -2.2046 -1.3366 -1.6197
C 1.5238 -1.9647 0.8854
O 1.3934 0.8553 -0.8268
H -0.3013 0.2668 -2.3108
C 0.7619 2.6140 0.6888
O -0.8556 -2.7700 1.5820
S -0.1907 -1.6387 1.0317
C -1.6250 -0.7191 -0.9369
H 0.3397 2.2334 1.6173
H 1.8248 2.7883 0.8120
H 1.6505 -2.8856 0.3252

Vibrational wavenumbers, cm⁻¹: 67, 70, 84, 93, 112, 126, 209, 230, 249, 318, 326, 350, 403, 455, 508, 521, 554, 604, 645, 726, 811, 838, 926, 953, 994, 1004, 1028, 1071, 1078, 1112, 1141, 1210, 1276, 1299, 1338, 1369, 1393, 1400, 1416, 1435, 1463, 1475, 1479, 1482, 1489, 1490, 1798, 3067, 3069, 3078, 3083, 3139, 3146, 3148, 3178, 3180, 3187
Zero-point energy: 429 kJ/mol
Entropy at 298.15 K (vibrations below 60 cm^-1 counted as 60): 457.8 J/(mol K)
Rotational constants (GHz): 1.590, 0.772, 0.656

**CC(=O)N(C(C)=O)c1c[nH]nc1NN, C7H11N5O2**

25
CC(=O)N(C(C)=O)c1c[nH]nc1NN
C -2.2281 -0.7391 -2.2936
O 0.0161 -1.4088 -1.9010
H 2.5887 -2.5224 1.4236
H -3.0095 -0.8996 -1.5556
H -2.2112 2.2665 1.6005
H 0.3506 -2.2746 0.2673
C 1.5784 1.4137 -0.2392
N 1.6373 -2.6928 1.7372
H -0.5944 2.6826 1.0078
N 2.5175 -0.1896 1.0370
H 1.5294 2.3539 -0.7601
H -2.1774 -1.5722 -2.9866
C -1.6498 1.1764 -0.1040
C 1.3075 -0.5851 0.6703
H 1.6142 -2.4376 2.7154
H -2.4760 0.1834 -2.8104
C -0.8844 -0.6417 -1.6376
O -2.7337 1.3130 -0.6206
C -1.2915 1.8665 1.1872
H 3.5032 1.5451 0.6243
N 2.6536 1.0370 0.4758
N -0.6485 0.3539 -0.6596
H -0.8206 1.1789 1.8866
N 0.7651 -1.8023 1.0579
C 0.6634 0.3948 -0.1227

Vibrational wavenumbers, cm⁻¹: 27, 55, 65, 91, 113, 127, 180, 218, 227, 239, 244, 313, 336, 374, 400, 418, 419, 467, 561, 577, 598, 628, 653, 656, 677, 737, 826, 853, 912, 948, 966, 988, 1045, 1060, 1066, 1068, 1076, 1161, 1214, 1256, 1276, 1306, 1347, 1369, 1401, 1405, 1415, 1460, 1472, 1482, 1487, 1501, 1510, 1571, 1638, 1700, 1757, 1777, 3062, 3074, 3138, 3154, 3172, 3177, 3263, 3456, 3554, 3563, 3703
Zero-point energy: 521 kJ/mol
Entropy at 298.15 K (vibrations below 60 cm^-1 counted as 60): 493.7 J/(mol K)
Rotational constants (GHz): 0.998, 0.559, 0.464

**CC(=O)N[C@H]1CC[C@H]([S@@](C)=O)CC1, C9H17NO2S**

30
CC(=O)N[C@H]1CC[C@H]([S@@](C)=O)CC1
O 1.1753 2.1333 -2.6093
H -0.6078 0.2481 -1.8522
H 0.4653 -1.7662 -0.8717
N 0.3972 2.3530 -0.5025
H 1.4777 0.6107 -0.6241
H 1.7089 -1.0738 1.3210
H -0.3283 1.1603 1.7681
C 0.7201 2.8420 -1.7283
C -0.5961 0.1154 -0.7711
C 0.5377 0.9453 -0.1798
C 0.7511 -0.7038 1.6955
C -1.4169 -4.0785 0.8383
C -0.3592 -1.5588 1.0863
H -2.3254 -3.6367 1.2453
H -1.5442 0.4967 -0.3780
H -1.3767 -3.9819 -0.2435
H -1.3564 -5.1272 1.1170
H 0.7598 -0.8249 2.7797
H -0.0168 2.9682 0.1740
H 1.3821 4.7609 -2.3426
C 0.5957 0.7676 1.3285
H 0.2026 4.8374 -1.0170
H -1.2860 -1.9163 -0.8366
C 0.4789 4.3177 -1.9319
H 1.4248 1.3446 1.7405
H -0.3152 4.4400 -2.6656
S 0.0202 -3.2782 1.5595
H -1.3158 -1.3310 1.5696
O 1.1920 -3.7012 0.7520
C -0.4445 -1.3628 -0.4211

Vibrational wavenumbers, cm⁻¹: 39, 40, 49, 64, 73, 125, 180, 201, 212, 226, 246, 294, 314, 353, 373, 386, 419, 445, 474, 498, 546, 625, 664, 702, 742, 802, 830, 905, 916, 942, 945, 960, 993, 1005, 1018, 1050, 1059, 1076, 1102, 1124, 1127, 1159, 1183, 1214, 1245, 1264, 1297, 1302, 1320, 1331, 1340, 1358, 1376, 1391, 1394, 1404, 1419, 1453, 1479, 1480, 1489, 1494, 1496, 1501, 1510, 1546, 1744, 3004, 3015, 3021, 3037, 3046, 3048, 3057, 3057, 3080, 3089, 3100, 3103, 3139, 3151, 3152, 3163, 3650
Zero-point energy: 677 kJ/mol
Entropy at 298.15 K (vibrations below 60 cm^-1 counted as 60): 510.8 J/(mol K)
Rotational constants (GHz): 1.971, 0.283, 0.273

**N[C@@H](F)CS, C2H6FNS**

11
N[C@@H](F)CS
C 0.4782 -0.5078 0.2533
S -1.1197 1.4104 -0.9850
C 0.4823 0.8941 -0.3182
H -1.4083 -0.4257 0.9306
H -1.1602 0.4999 -1.9633
H 0.7170 1.6005 0.4750
H 1.2422 0.9697 -1.0909
H -0.4923 -1.6150 1.6278
F 0.2825 -1.3934 -0.8338
H 1.4650 -0.7575 0.6416
N -0.4866 -0.6752 1.2628

Vibrational wavenumbers, cm⁻¹: 123, 215, 272, 370, 422, 454, 628, 706, 791, 818, 875, 968, 1045, 1150, 1202, 1288, 1334, 1365, 1453, 1465, 1661, 2712, 3083, 3094, 3148, 3528, 3629
Zero-point energy: 226 kJ/mol
Entropy at 298.15 K (vibrations below 60 cm^-1 counted as 60): 322.8 J/(mol K)
Rotational constants (GHz): 6.306, 2.611, 2.344

**C#COB(O)c1cc(SC)co1, C7H7BO3S**

19
C#COB(O)c1cc(SC)co1
C -3.4667 0.4544 2.0904
H 4.2343 -0.2138 -4.5791
H 0.4872 1.5031 2.7598
O 1.0713 0.7892 0.9099
C -0.8072 -0.0364 1.7969
H -4.3442 0.3149 2.7176
H -1.1954 -1.4124 0.0597
S -2.0867 -0.3322 2.9528
C 0.2324 0.8299 1.9613
C -0.5850 -0.6607 0.5301
O 0.8359 -1.2811 -2.1825
H 1.3817 -1.3590 -2.9728
H -3.6374 -0.0182 1.1268
B 1.3097 -0.3843 -1.2969
C 3.1186 0.1405 -2.6438
C 0.5624 -0.1282 0.0197
O 2.4782 0.3463 -1.5282
C 3.6895 -0.0685 -3.6813
H -3.2786 1.5165 1.9595

Vibrational wavenumbers, cm⁻¹: 34, 41, 72, 87, 108, 148, 166, 176, 244, 310, 344, 421, 431, 456, 514, 552, 570, 605, 620, 636, 701, 708, 728, 829, 868, 906, 968, 974, 976, 997, 1090, 1125, 1161, 1201, 1242, 1332, 1350, 1357, 1429, 1474, 1490, 1529, 1616, 2232, 3050, 3146, 3149, 3259, 3280, 3475, 3789
Zero-point energy: 347 kJ/mol
Entropy at 298.15 K (vibrations below 60 cm^-1 counted as 60): 470.4 J/(mol K)
Rotational constants (GHz): 2.889, 0.324, 0.303